Calculated conformers of N#Cn1cnnc1/N=C\c1ncno1 (gas phase, atoms numbered as in the SMILES, hydrogens last, ±0.1 kcal/mol):

conformer: shape, relative energy (kcal/mol)
1: N6-C7-N8-C9 51°; N8-C9-C10-N11 -159°, 0.00
2: N6-C7-N8-C9 -79°; N8-C9-C10-N11 -19°, 0.02
3: N6-C7-N8-C9 68°; N8-C9-C10-N11 25°, 0.03